## Acidities of CC(C)C1=CC1C=O, computed (isolated molecules, 298.15 K, machine-learned potential, ±0.5 kcal/mol)

{"ion_formed": "CC(C)C1=C[C-]1C=O", "atom": "C", "deprotonation_enthalpy_kcal_per_mol": 388.7}